## Computed electron affinities of radicals (gas phase, 298.15 K, machine-learned potential, ±0.4 kcal/mol)

| radical | anion | electron affinity (kcal/mol) |
| --- | --- | --- |
| [N-]=[N+]=CC(=O)[CH]N | [N-]=[N+]=CC(=O)[CH-]N | 29.6 |
| [NH]Cc1conn1 | [NH-]Cc1conn1 | 32.2 |
| N#C[C](O)CCCl | N#C[C-](O)CCCl | 33.4 |
| [N-]=[N+]=CC(=O)C[NH] | [N-]=[N+]=CC(=O)C[NH-] | 44.1 |
| CC([S])CCF | CC([S-])CCF | 53.7 |
| C#Cc1ccc([O])s1 | C#Cc1ccc([O-])s1 | 53.9 |
| N#CC([O])CCCl | N#CC([O-])CCCl | 73.1 |
| CC(C)(C)CP([O])(=O)O | CC(C)(C)CP(=O)([O-])O | 97.1 |